# Bonds broken and formed (calculated, isolated molecules, 298.15 K, bond dissociation enthalpies in kJ/mol, ±2 kJ/mol)

O=C(O)C1CC(S)CO1 + [H][H] -> O + O=CC1CC(S)CO1; broken O-C in O=C(O)C1CC(S)CO1 457.8, H-H in [H][H] 435.4; formed O-H in O 496.4, C-H in O=CC1CC(S)CO1 377.8; ΔH 893.2 - 874.2 = 19.0 kJ/mol